**Electron affinities of radicals, computed (gas phase, 298.15 K, ±2 kJ/mol)**

radical                         anion                            electron affinity (kJ/mol)
[CH2]S(=O)(=O)C=COC             [CH2-]S(=O)(=O)C=COC             211.6
[CH2]S(=O)(=O)C=COCC(=C)COC     C=C(COC)COC=CS([CH2-])(=O)=O     208.1
N#C[CH]C(CC=O)CCCO              N#C[CH-]C(CC=O)CCCO              178.3
N#CCC([CH]C=O)CCCO              N#CCC([CH-]C=O)CCCO              272.8
N#CCC(CC=O)CCC[O]               N#CCC(CC=O)CCC[O-]               245.0
CCc1ccc(C([NH])=O)cc1-c1ccccc1  CCc1ccc(C([NH-])=O)cc1-c1ccccc1  295.3
[C]#CCCCCCOC(C)=O               [C-]#CCCCCCOC(C)=O               310.3
C#CCCCCCOC([CH2])=O             C#CCCCCCOC([CH2-])=O             183.0